Calculated electron affinities of radicals (gas phase, 298.15 K, machine-learned potential, ±2 kJ/mol)

{"radical": "C#CCC(=O)OCC[NH]", "anion": "C#CCC(=O)OCC[NH-]", "electron_affinity_kj_per_mol": 111.3}
{"radical": "C#C[CH]C(=O)OCN", "anion": "C#C[CH-]C(=O)OCN", "electron_affinity_kj_per_mol": 198.7}
{"radical": "C#C[CH]C(=O)OCCC=C", "anion": "C#C[CH-]C(=O)OCCC=C", "electron_affinity_kj_per_mol": 206.6}
{"radical": "C#C[CH]C(=O)OCCN", "anion": "C#C[CH-]C(=O)OCCN", "electron_affinity_kj_per_mol": 208.3}
{"radical": "C#CCC(=O)OCOC([CH2])=O", "anion": "C#CCC(=O)OCOC([CH2-])=O", "electron_affinity_kj_per_mol": 215.1}
{"radical": "C#C[CH]C(=O)OCCO", "anion": "C#C[CH-]C(=O)OCCO", "electron_affinity_kj_per_mol": 217.7}
{"radical": "C#C[CH]C(=O)OCOC", "anion": "C#C[CH-]C(=O)OCOC", "electron_affinity_kj_per_mol": 218.5}
{"radical": "C#C[CH]C(=O)OCSC", "anion": "C#C[CH-]C(=O)OCSC", "electron_affinity_kj_per_mol": 223.2}
{"radical": "C#C[CH]C(=O)OCO", "anion": "C#C[CH-]C(=O)OCO", "electron_affinity_kj_per_mol": 227.3}
{"radical": "C#C[CH]C(=O)OCOC(C)=O", "anion": "C#C[CH-]C(=O)OCOC(C)=O", "electron_affinity_kj_per_mol": 227.7}
{"radical": "C#CCC(=O)OCC[O]", "anion": "C#CCC(=O)OCC[O-]", "electron_affinity_kj_per_mol": 241.2}
{"radical": "[C]#CCC(=O)OCCC=C", "anion": "[C-]#CCC(=O)OCCC=C", "electron_affinity_kj_per_mol": 316.8}
{"radical": "[C]#CCC(=O)OCOC", "anion": "[C-]#CCC(=O)OCOC", "electron_affinity_kj_per_mol": 321.0}
{"radical": "[C]#CCC(=O)OCOC(C)=O", "anion": "[C-]#CCC(=O)OCOC(C)=O", "electron_affinity_kj_per_mol": 323.4}
{"radical": "[C]#CCC(=O)OCSC", "anion": "[C-]#CCC(=O)OCSC", "electron_affinity_kj_per_mol": 325.7}
{"radical": "[C]#CCC(=O)OCCN", "anion": "[C-]#CCC(=O)OCCN", "electron_affinity_kj_per_mol": 329.7}
{"radical": "[C]#CCC(=O)OCN", "anion": "[C-]#CCC(=O)OCN", "electron_affinity_kj_per_mol": 330.4}
{"radical": "[C]#CCC(=O)OCO", "anion": "[C-]#CCC(=O)OCO", "electron_affinity_kj_per_mol": 340.5}
{"radical": "[C]#CCC(=O)OCCO", "anion": "[C-]#CCC(=O)OCCO", "electron_affinity_kj_per_mol": 351.1}